Calculated positions (Å) and forces (kJ/mol/Å, ±0.9), one bond to hydrogen stretched or pressed. Atoms in the order of the SMILES, hydrogens last

molecule,bond,relaxed length (Å),length (Å),"force on H, away from its neighbour (kJ/mol/Å)",energy above the relaxed shape (kJ/mol)
C#CCC(=O)CC(=O)CF,C3–H13,1.094,1.423,-416.8,93.1

**C#CCC(=O)CC(=O)CF**

atom x y z Fx Fy Fz
C1 -1.654 -2.615 -1.619 -0.6 -4.0 -0.1
C2 -1.264 -1.479 -1.710 -8.3 42.0 3.6
C3 -0.765 -0.111 -1.798 -251.7 197.0 71.4
C4 0.338 0.210 -0.800 -34.0 18.5 10.0
O5 1.235 0.963 -1.091 2.9 -3.6 -6.5
C6 0.245 -0.426 0.571 2.4 -4.4 -3.3
C7 1.132 0.297 1.553 4.4 -2.9 0.7
O8 2.057 -0.230 2.124 -3.7 1.6 -1.8
C9 0.836 1.760 1.806 0.4 2.8 1.5
F10 -0.395 2.115 1.283 -0.5 -0.1 0.0
H11 -2.001 -3.616 -1.549 0.3 -1.3 -0.2
H12 -0.388 0.112 -2.794 -22.1 19.4 1.8
H13 -1.822 0.801 -1.525 311.9 -265.3 -77.7
H14 -0.793 -0.412 0.906 -1.6 0.8 -0.2
H15 0.562 -1.466 0.504 0.6 0.5 1.7
H16 1.606 2.360 1.323 -0.6 -0.4 0.4
H17 0.831 1.948 2.878 0.1 -0.3 -1.0